# Bond strengths of C#CCC1C=COC=C1 (computed, gas phase, 298.15 K, ±2 kJ/mol)

bond	radicals formed	bond dissociation enthalpy (kJ/mol)
C-H	[C]#CCC1C=COC=C1 + hydrogen atom, [H]	557.4
C-C	[C]#C + [CH2]C1C=COC=C1	528.2
C-H	C#CCC1C=[C]OC=C1 + hydrogen atom, [H]	475.2
C-H	C#CCC1[C]=COC=C1 + hydrogen atom, [H]	474.0
C-H	C#C[CH]C1C=COC=C1 + hydrogen atom, [H]	375.3
C-H	C#CC[C]1C=COC=C1 + hydrogen atom, [H]	315.9
C-C	C#C[CH2] + [CH]1C=COC=C1	224.0